# Bond lengths and angles of C=CCC(=O)SCCC#N (computed, isolated molecules, atoms numbered as in the SMILES, hydrogens last)

bond	length (Å)
C1=C2	1.331
C2-C3	1.501
C3-C4	1.514
C4=O5	1.208
C4-S6	1.772
S6-C7	1.802
C7-C8	1.527
C8-C9	1.463
C9#N10	1.156

angle	value (degrees)
C1-C2-C3	123.5
C2-C3-C4	109.8
C3-C4-O5	123.4
C3-C4-S6	113.5
O5-C4-S6	123.1
C4-S6-C7	98.4
S6-C7-C8	113.1
C7-C8-C9	112.1
C8-C9-N10	178.6